Distorted molecules, computed positions (Å) and forces (eV/Å, ±0.009). Atoms in the order of the SMILES, hydrogens last

**C#CCCC(=O)O[C@H](C=C)CC(C)=O**

Energy above the relaxed shape: 0.58 eV

Positions:
C1 -4.57 3.01 2.38
C2 -3.72 2.75 1.57
C3 -2.68 2.39 0.61
C4 -2.10 1.01 0.91
C5 -1.07 0.56 0.01
O6 -0.68 1.31 -1.01
O7 -0.53 -0.58 0.20
C8 0.47 -1.08 -0.70
C9 0.51 -2.57 -0.56
C10 -0.23 -3.29 0.28
C11 1.80 -0.43 -0.36
C12 2.88 -0.71 -1.39
C13 4.23 -0.11 -1.10
O14 2.67 -1.35 -2.39
H15 -5.32 3.26 3.09
H16 -3.09 2.41 -0.40
H17 -1.89 3.14 0.62
H18 -2.88 0.25 0.89
H19 -1.67 0.98 1.91
H20 0.19 -0.81 -1.72
H21 1.21 -3.05 -1.23
H22 -0.94 -2.82 0.94
H23 -0.14 -4.36 0.31
H24 1.67 0.65 -0.31
H25 2.15 -0.76 0.62
H26 4.15 0.98 -1.03
H27 4.60 -0.46 -0.14
H28 4.93 -0.38 -1.89

Forces:
C1 -0.03 0.01 0.03
C2 0.02 -0.07 0.02
C3 0.14 -0.01 -0.17
C4 -1.04 -0.14 1.35
C5 2.86 4.70 -6.90
O6 -1.72 -2.80 4.16
O7 0.14 -1.92 1.25
C8 0.15 0.12 -0.30
C9 -0.05 0.02 0.07
C10 -0.02 -0.01 0.02
C11 -0.04 0.04 0.05
C12 -0.02 0.01 0.02
C13 0.00 -0.01 0.02
O14 -0.01 -0.02 -0.02
H15 0.02 0.00 -0.02
H16 0.03 -0.01 0.00
H17 0.01 -0.03 -0.02
H18 -0.18 0.02 0.20
H19 -0.18 0.03 0.20
H20 -0.04 0.06 0.06
H21 -0.01 0.03 0.00
H22 0.01 -0.02 0.00
H23 0.00 0.00 0.00
H24 -0.04 0.01 -0.02
H25 0.01 -0.01 0.00
H26 0.00 0.00 0.00
H27 0.00 0.00 -0.01
H28 -0.01 0.00 0.00

**O=C[C@H](O)/C=C\Br**

Energy above the relaxed shape: 0.65 eV

Positions:
O1 -2.42 -0.69 -0.45
C2 -1.41 -0.55 0.15
C3 -0.39 0.52 -0.07
O4 -0.85 1.33 -1.18
C5 0.88 -0.05 -0.40
C6 1.79 -0.36 0.52
Br7 1.59 -0.14 2.32
H8 -1.09 -1.20 1.06
H9 -0.39 1.25 0.79
H10 -1.69 0.92 -1.51
H11 1.22 -0.19 -1.44
H12 2.87 -0.81 0.36

Forces:
O1 -1.31 -0.16 -1.10
C2 1.89 -0.96 3.38
C3 -2.69 3.08 -1.59
O4 -0.72 -0.85 -0.02
C5 2.96 -0.87 -0.61
C6 3.06 -1.38 -0.57
Br7 -0.41 0.24 1.35
H8 -0.73 0.36 -1.22
H9 0.23 -1.17 -0.33
H10 1.07 0.52 0.51
H11 -0.78 0.14 0.58
H12 -2.59 1.04 -0.37

**C=CC(O)(O)CC(=C)C**

Energy above the relaxed shape: 1.14 eV

Positions:
C1 0.87 -1.02 2.91
C2 -0.06 -1.10 2.09
C3 -0.29 -0.03 0.94
O4 -1.66 0.18 0.90
O5 0.42 1.12 1.21
C6 0.19 -0.69 -0.45
C7 -0.10 0.20 -1.68
C8 -1.31 0.06 -2.26
C9 0.84 1.32 -1.95
H10 1.70 -0.31 2.85
H11 1.00 -1.84 3.68
H12 -0.83 -1.90 1.96
H13 -1.94 0.57 0.00
H14 0.14 1.44 1.99
H15 -0.22 -1.67 -0.56
H16 1.28 -0.81 -0.42
H17 -1.98 -0.77 -2.03
H18 -1.55 0.71 -3.11
H19 1.08 1.96 -1.03
H20 0.56 1.91 -2.80
H21 1.89 0.87 -2.24

Forces:
C1 4.83 -1.71 5.00
C2 -5.70 0.31 -5.96
C3 0.48 -2.22 -0.26
O4 -0.99 0.86 -1.47
O5 1.90 -1.53 -5.05
C6 1.26 2.35 -0.02
C7 -1.44 -0.72 2.02
C8 0.64 0.25 -0.73
C9 2.91 -0.40 0.45
H10 -0.40 0.29 0.06
H11 -0.13 1.17 -0.94
H12 0.89 0.69 0.78
H13 0.94 -0.78 1.78
H14 -1.72 1.85 4.55
H15 -0.68 -0.64 0.08
H16 -0.09 -0.06 0.38
H17 0.26 0.31 -0.01
H18 -0.21 -0.21 0.25
H19 -0.69 -0.92 -1.25
H20 -0.36 0.47 -0.22
H21 -1.71 0.65 0.56

**CC(=O)C(=O)C(C)(C)C**

Energy above the relaxed shape: 0.31 eV

Positions:
C1 -0.27 2.88 1.19
C2 -0.49 1.38 1.02
O3 -1.16 0.77 1.80
C4 0.24 0.75 -0.20
O5 0.89 1.51 -0.86
C6 0.14 -0.75 -0.42
C7 0.69 -1.54 0.83
C8 -1.28 -1.12 -0.64
C9 0.95 -1.10 -1.63
H10 0.76 3.10 1.26
H11 -0.63 3.38 0.26
H12 -0.85 3.24 2.01
H13 1.68 -1.22 1.00
H14 0.69 -2.59 0.59
H15 0.04 -1.31 1.72
H16 -1.95 -0.97 0.26
H17 -1.41 -2.20 -0.88
H18 -1.74 -0.63 -1.49
H19 0.90 -2.20 -1.79
H20 2.02 -0.85 -1.52
H21 0.63 -0.62 -2.51

Forces:
C1 -0.97 -0.32 -2.02
C2 0.33 1.19 -0.01
O3 -0.46 -0.85 0.35
C4 -0.39 -0.11 1.17
O5 0.42 0.12 -0.68
C6 0.76 -0.40 0.90
C7 -1.60 1.15 -0.05
C8 -2.58 -1.09 0.52
C9 1.58 -1.37 0.43
H10 0.94 0.27 0.20
H11 0.35 -0.35 0.71
H12 -0.22 0.09 0.70
H13 1.00 0.21 0.38
H14 -0.14 -0.25 0.00
H15 0.72 -0.40 -0.86
H16 0.91 0.07 -0.94
H17 0.50 0.53 0.22
H18 0.02 0.36 -0.07
H19 -0.05 0.59 0.04
H20 -0.55 -0.07 0.10
H21 -0.57 0.62 -1.09